**Reaction enthalpies from bond strengths (calculated, isolated molecules, 298.15 K, bond dissociation enthalpies in kcal/mol, ±0.8 kcal/mol)**

CP(C)c1nnc2ncc(Cl)cc2c1C#Cc1ccnnn1 + chloromethane, CCl -> methane, C + CP(C)c1nnc2ncc(Cl)cc2c1C#Cc1nnncc1Cl
Broken: H-C in CP(C)c1nnc2ncc(Cl)cc2c1C#Cc1ccnnn1 112.5, C-Cl in chloromethane, CCl 83.6
Formed: H-C in methane, C 104.7, C-Cl in CP(C)c1nnc2ncc(Cl)cc2c1C#Cc1nnncc1Cl 94.9
ΔH = 196.1 - 199.6 = -3.5 kcal/mol